**Reaction enthalpies from bond strengths, calculated (isolated molecules, 298.15 K, bond dissociation enthalpies in kJ/mol, ±1.8 kJ/mol)**

C=CC(=C)COC + [H][H] (hydrogen) -> C (methane) + C=CC(=C)CO; broken C-O in C=CC(=C)COC 349.4, H-H in [H][H] (hydrogen) 435.4; formed C-H in C (methane) 438.0, O-H in C=CC(=C)CO 439.2; ΔH 784.8 - 877.2 = -92.4 kJ/mol